Bond lengths and angles, computed (gas phase, atoms numbered as in the SMILES, hydrogens last)

CC(=O)/N=C/C#N:

bond: length (Å)
C1-C2: 1.496
C2=O3: 1.204
C2-N4: 1.434
N4=C5: 1.271
C5-C6: 1.441
C6#N7: 1.157

angle: value (degrees)
C1-C2-O3: 125.5
C1-C2-N4: 112.9
O3-C2-N4: 121.5
C2-N4-C5: 114.7
N4-C5-C6: 120.0
C5-C6-N7: 177.4

CC(=O)/N=C/C(C)(C)C:

bond: length (Å)
C1-C2: 1.500
C2=O3: 1.209
C2-N4: 1.418
N4=C5: 1.271
C5-C6: 1.501
C6-C7: 1.531
C6-C8: 1.521
C6-C9: 1.533

angle: value (degrees)
C1-C2-O3: 124.1
C1-C2-N4: 113.3
O3-C2-N4: 122.5
C2-N4-C5: 116.3
N4-C5-C6: 123.6
C5-C6-C7: 108.0
C5-C6-C8: 111.6
C5-C6-C9: 106.9
C7-C6-C8: 110.6
C7-C6-C9: 109.3
C8-C6-C9: 110.4